Geometry and vibrations, calculated (isolated molecules, Å, at the energy minimum)

**COC(=O)CC(=O)N(C)CC(C)=O, C8H13NO4**

26
COC(=O)CC(=O)N(C)CC(C)=O
H 0.3821 -2.6015 1.3094
H 2.0287 -2.7568 -0.3429
C 2.6082 0.6611 -0.3646
C 2.8846 -0.8083 -0.2310
O -2.8835 1.4298 0.2710
H 0.6601 -0.8868 1.6687
C 0.1201 -1.5834 1.0247
C -1.6657 -0.2290 -0.8488
C -2.9641 2.5532 1.1596
H -2.2420 -1.0354 -0.3954
H -0.9417 -1.4448 1.1922
O -0.6727 1.3821 0.6521
C -0.2710 -0.6617 -1.2584
N 0.4619 -1.3835 -0.3694
H -2.3666 3.3760 0.7775
O 0.1471 -0.3747 -2.3696
H -2.1821 0.0702 -1.7571
H 1.7449 0.9435 0.2398
H -4.0131 2.8211 1.1912
C -1.6507 0.9408 0.1031
H 3.4831 1.2247 -0.0573
H -2.6053 2.2782 2.1475
C 1.8101 -1.7662 -0.7381
H 1.8668 -1.7839 -1.8260
H 2.3439 0.8861 -1.3985
O 3.9172 -1.2511 0.2205

Frequencies (harmonic, cm-1): 19, 45, 66, 72, 93, 137, 143, 150, 166, 166, 176, 267, 291, 313, 354, 409, 416, 450, 518, 561, 582, 626, 642, 763, 782, 816, 875, 926, 968, 1011, 1034, 1047, 1073, 1147, 1154, 1185, 1196, 1213, 1234, 1248, 1269, 1328, 1359, 1374, 1406, 1447, 1453, 1466, 1476, 1481, 1483, 1494, 1498, 1501, 1508, 1538, 1722, 1773, 1790, 3036, 3044, 3068, 3069, 3078, 3102, 3114, 3131, 3141, 3153, 3167, 3171, 3186
Zero-point energy: 557 kJ/mol
Entropy at 298.15 K (vibrations below 60 cm^-1 counted as 60): 511.0 J/(mol K)
Rotational constants (GHz): 1.510, 0.435, 0.406

**COC(=O)CC(=O)N(C)CC(N)=O, C7H12N2O4**

25
COC(=O)CC(=O)N(C)CC(N)=O
O 1.1031 -0.5211 -0.9942
H -0.2827 1.0152 -1.3503
H 0.6801 0.2649 1.8937
O -2.2585 -1.0792 -0.2290
H -0.2678 1.6590 2.3967
H 3.6142 -1.2666 -0.6718
O 1.9619 -2.3718 -0.0692
H 3.7537 -3.0471 -0.6966
H 0.6304 1.7026 0.8697
H -0.5803 2.3650 -2.3969
H -3.0564 1.0197 0.2734
C -1.7763 2.3422 -0.7750
C 0.0455 1.0679 1.5369
H -0.5538 -2.7028 0.4534
C -2.1179 1.5309 0.4712
H 0.1766 -1.7202 1.7120
H 2.8150 -2.1939 -1.9546
C -1.2807 -0.7242 0.4077
H -2.2691 2.2421 1.2813
N -1.1292 0.5493 0.8638
C 1.0151 -1.4480 -0.2235
N -0.7549 1.8863 -1.5323
O -2.4174 3.3433 -1.0337
C -0.1637 -1.7131 0.6776
C 3.1131 -2.2005 -0.9103

Frequencies (harmonic, cm-1): 27, 48, 75, 80, 91, 111, 151, 159, 169, 179, 274, 316, 332, 362, 395, 425, 436, 507, 525, 566, 594, 625, 642, 698, 768, 815, 870, 926, 961, 974, 1032, 1051, 1106, 1144, 1158, 1186, 1203, 1216, 1242, 1258, 1332, 1362, 1377, 1391, 1447, 1454, 1470, 1482, 1494, 1499, 1500, 1508, 1542, 1644, 1731, 1764, 1777, 3040, 3071, 3084, 3086, 3101, 3141, 3148, 3156, 3172, 3190, 3554, 3706
Zero-point energy: 532 kJ/mol
Entropy at 298.15 K (vibrations below 60 cm^-1 counted as 60): 500.7 J/(mol K)
Rotational constants (GHz): 1.491, 0.457, 0.414

**COC(=O)CC(=O)N(C)CCO, C7H13NO4**

25
COC(=O)CC(=O)N(C)CCO
H 1.2151 3.0113 -0.0123
C 0.6016 1.8405 -1.7014
C -0.0498 0.2607 1.2593
H -0.0518 -0.0096 -1.8001
H -0.3991 2.2657 -1.8294
O -0.7785 -1.5424 -0.9035
H -1.2961 3.0548 0.2815
H -1.7614 2.0008 1.6366
C -0.0570 -1.8317 0.0251
H 1.3370 -1.3243 1.5632
H -1.8698 -3.7347 0.0504
H 1.5792 -0.5152 -0.0090
H -0.6108 -4.0956 -1.1453
H -0.6215 -4.9581 0.4204
H -0.4667 3.1932 1.8420
H 1.9638 1.4314 -0.0984
C -0.8313 -4.0230 -0.0842
H 1.2912 2.4228 -2.3125
O 0.0281 -3.0546 0.5359
C -0.9335 2.4965 1.1435
O -0.8457 -0.0176 2.1438
C 0.8465 -0.8458 0.7213
O 0.6642 0.5185 -2.1805
N 0.0205 1.4948 0.6988
C 1.0257 1.9613 -0.2454

Frequencies (harmonic, cm-1): 33, 57, 82, 100, 106, 138, 153, 181, 192, 216, 239, 312, 326, 390, 434, 450, 505, 581, 631, 657, 660, 720, 833, 882, 924, 950, 974, 1015, 1050, 1084, 1108, 1148, 1155, 1186, 1193, 1221, 1233, 1269, 1301, 1313, 1368, 1392, 1412, 1429, 1440, 1462, 1476, 1486, 1498, 1502, 1504, 1507, 1510, 1534, 1714, 1767, 3014, 3034, 3048, 3071, 3090, 3101, 3104, 3122, 3157, 3171, 3177, 3188, 3686
Zero-point energy: 550 kJ/mol
Entropy at 298.15 K (vibrations below 60 cm^-1 counted as 60): 481.2 J/(mol K)
Rotational constants (GHz): 1.423, 0.635, 0.495

**COC(=O)CC(=O)N(C)CCl, C6H10ClNO3**

21
COC(=O)CC(=O)N(C)CCl
H -1.2996 -0.9469 0.6840
H 0.8435 -1.1396 1.0432
H -0.6949 2.6571 2.9521
C 1.0986 -1.7525 0.1911
N 0.7558 -1.1329 -1.0309
H 1.1483 -0.9724 -3.0564
O -0.6943 0.0966 -2.2642
C -0.3648 -0.3568 -1.1862
C -1.2070 -0.0660 0.0474
O -1.5682 1.9495 1.2050
H 2.5359 -1.4708 -2.0641
H -0.3176 3.5814 1.4881
H -1.9591 3.6637 2.1889
C -0.6321 1.0554 0.8792
C 1.4644 -1.5817 -2.2186
Cl 0.2644 -3.3556 0.4271
H -2.1927 0.2117 -0.3087
H 2.1580 -1.9806 0.2030
C -1.0945 3.0350 2.0152
O 0.5202 1.1337 1.2280
H 1.2360 -2.6282 -2.4231

Frequencies (harmonic, cm-1): 12, 55, 66, 80, 87, 118, 152, 167, 210, 256, 325, 364, 400, 445, 464, 566, 643, 657, 680, 762, 815, 930, 952, 978, 1013, 1049, 1127, 1158, 1181, 1186, 1215, 1237, 1285, 1312, 1335, 1368, 1436, 1459, 1477, 1485, 1497, 1507, 1509, 1524, 1530, 1743, 1783, 3043, 3070, 3074, 3114, 3131, 3155, 3166, 3185, 3188, 3218
Zero-point energy: 436 kJ/mol
Entropy at 298.15 K (vibrations below 60 cm^-1 counted as 60): 474.2 J/(mol K)
Rotational constants (GHz): 1.489, 0.538, 0.460

**COC(=O)CC(=O)N(C)CO, C6H11NO4**

22
COC(=O)CC(=O)N(C)CO
C 1.6503 -0.1262 -1.2091
O 0.0528 2.2365 0.9615
N 1.3444 1.0989 -0.5041
H -0.0552 -0.5805 -1.9309
H -3.3752 -2.4334 2.1698
H 1.6249 -0.9568 -0.5062
C 0.5223 1.1781 0.5789
O 0.8077 -0.3556 -2.3025
H 0.6726 2.5661 -1.8663
C -0.9632 -0.8344 0.7918
H -2.5380 -2.9299 0.6711
C 1.5425 2.3312 -1.2549
C 0.2121 -0.0874 1.3675
H -0.0265 0.2261 2.3784
O -1.1864 -0.9818 -0.3884
H -3.5139 -1.4496 0.6852
H 1.7137 3.1488 -0.5631
H 2.6566 -0.0399 -1.6125
C -2.8671 -2.0905 1.2769
O -1.7345 -1.3442 1.7486
H 2.4052 2.2008 -1.9032
H 1.0549 -0.7762 1.4117

Frequencies (harmonic, cm-1): 23, 72, 80, 93, 136, 153, 160, 181, 209, 266, 328, 376, 438, 453, 497, 573, 626, 642, 670, 772, 813, 933, 967, 988, 1024, 1046, 1088, 1137, 1151, 1185, 1198, 1218, 1250, 1286, 1305, 1374, 1409, 1443, 1458, 1470, 1477, 1484, 1495, 1498, 1507, 1518, 1532, 1726, 1772, 3056, 3072, 3074, 3085, 3127, 3131, 3158, 3159, 3167, 3190, 3739
Zero-point energy: 475 kJ/mol
Entropy at 298.15 K (vibrations below 60 cm^-1 counted as 60): 457.6 J/(mol K)
Rotational constants (GHz): 1.895, 0.712, 0.575

**COC(=O)CC(=O)N(C)COC(C)=O, C8H13NO5**

27
COC(=O)CC(=O)N(C)COC(C)=O
H 0.6475 2.1226 1.8912
H 0.0781 3.4949 0.9374
H -1.3704 -0.0954 -1.0469
C -0.6824 0.5698 -1.5542
O -1.8103 0.9010 0.8607
H -1.1157 -0.4967 3.0095
H 0.7454 1.2750 -3.5556
H -0.9349 -2.0940 -0.7939
C 0.9721 -1.2595 -1.4773
H -1.4026 -2.1611 3.5894
H 0.5102 -3.0281 -0.4418
C 1.3521 0.6388 -2.9151
H 2.0386 1.2596 -2.3401
O 0.9001 -0.5238 1.2290
C -0.8903 1.6225 0.5651
O -0.6788 -2.0468 1.7127
C -0.7291 -1.5117 3.0432
C 0.1074 -2.0184 -0.4903
C -0.2370 2.6082 1.4792
N 0.4647 -0.1138 -2.0407
O 2.0666 -1.6858 -1.7873
O -0.2905 1.6149 -0.6434
C 0.1729 -1.4253 0.8963
H -0.9170 2.8647 2.2842
H 1.9286 -0.0538 -3.5178
H 0.2613 -1.5187 3.4894
H -1.1868 1.0609 -2.3830

Frequencies (harmonic, cm-1): 26, 60, 66, 83, 90, 105, 108, 124, 144, 160, 178, 192, 253, 285, 317, 369, 394, 432, 454, 507, 585, 592, 606, 648, 671, 768, 811, 895, 926, 962, 980, 1009, 1041, 1045, 1071, 1078, 1145, 1156, 1188, 1218, 1228, 1240, 1263, 1315, 1336, 1373, 1396, 1425, 1439, 1462, 1476, 1478, 1482, 1488, 1497, 1497, 1511, 1528, 1535, 1745, 1789, 1794, 3051, 3063, 3068, 3086, 3092, 3124, 3137, 3146, 3156, 3171, 3180, 3183, 3183
Zero-point energy: 572 kJ/mol
Entropy at 298.15 K (vibrations below 60 cm^-1 counted as 60): 529.1 J/(mol K)
Rotational constants (GHz): 0.858, 0.648, 0.433